Molecules relaxed and distorted, calculated positions (nm). Atoms in the order of the SMILES, hydrogens last

CC[C@@H]1OCOO1

Relaxed:
| atom | x (nm) | y (nm) | z (nm) |
| --- | --- | --- | --- |
| C1 | -0.1964 | 0.0714 | 0.0353 |
| C2 | -0.0491 | 0.0937 | 0.0671 |
| C3 | 0.0390 | 0.0302 | -0.0369 |
| O4 | 0.0232 | -0.1109 | -0.0409 |
| C5 | 0.1545 | -0.1621 | -0.0460 |
| O6 | 0.2363 | -0.0536 | -0.0827 |
| O7 | 0.1743 | 0.0501 | -0.0017 |
| H8 | -0.2593 | 0.1188 | 0.1103 |
| H9 | -0.2223 | 0.1136 | -0.0618 |
| H10 | -0.2194 | -0.0349 | 0.0332 |
| H11 | -0.0263 | 0.2003 | 0.0699 |
| H12 | -0.0232 | 0.0510 | 0.1639 |
| H13 | 0.0212 | 0.0701 | -0.1373 |
| H14 | 0.1641 | -0.2371 | -0.1243 |
| H15 | 0.1831 | -0.2008 | 0.0519 |

49.4 kJ/mol higher:
| atom | x (nm) | y (nm) | z (nm) |
| --- | --- | --- | --- |
| C1 | -0.1964 | 0.0714 | 0.0353 |
| C2 | -0.0491 | 0.0937 | 0.0671 |
| C3 | 0.0390 | 0.0302 | -0.0369 |
| O4 | 0.0232 | -0.1109 | -0.0409 |
| C5 | 0.1545 | -0.1621 | -0.0460 |
| O6 | 0.2363 | -0.0536 | -0.0827 |
| O7 | 0.1743 | 0.0501 | -0.0017 |
| H8 | -0.2593 | 0.1188 | 0.1103 |
| H9 | -0.2223 | 0.1136 | -0.0618 |
| H10 | -0.2194 | -0.0349 | 0.0332 |
| H11 | -0.0263 | 0.2003 | 0.0699 |
| H12 | -0.0232 | 0.0510 | 0.1639 |
| H13 | 0.0212 | 0.0701 | -0.1373 |
| H14 | 0.1641 | -0.2371 | -0.1243 |
| H15 | 0.1888 | -0.2085 | 0.0715 |

C[S@@](=O)CC(=O)/C=C\CCO

229.3 kJ/mol higher:
| atom | x (nm) | y (nm) | z (nm) |
| --- | --- | --- | --- |
| C1 | -0.1446 | -0.1746 | 0.2041 |
| S2 | -0.1802 | -0.0022 | 0.1499 |
| O3 | -0.0678 | 0.0828 | 0.1959 |
| C4 | -0.1416 | -0.0469 | -0.0297 |
| C5 | -0.1562 | 0.0972 | -0.1012 |
| O6 | -0.2702 | 0.1327 | -0.1529 |
| C7 | -0.0407 | 0.1799 | -0.1147 |
| C8 | 0.0865 | 0.1408 | -0.1229 |
| C9 | 0.1554 | 0.0227 | -0.1307 |
| C10 | 0.2389 | -0.0135 | -0.0068 |
| O11 | 0.1471 | -0.0729 | 0.0826 |
| H12 | -0.0411 | -0.1991 | 0.1718 |
| H13 | -0.1545 | -0.1678 | 0.3154 |
| H14 | -0.2294 | -0.2392 | 0.1573 |
| H15 | -0.2277 | -0.0984 | -0.0627 |
| H16 | -0.0592 | -0.0883 | -0.0461 |
| H17 | -0.0650 | 0.2830 | -0.1111 |
| H18 | 0.1540 | 0.2337 | -0.1380 |
| H19 | 0.0900 | -0.0609 | -0.1718 |
| H20 | 0.2389 | 0.0227 | -0.2184 |
| H21 | 0.2926 | 0.0668 | 0.0239 |
| H22 | 0.3017 | -0.1020 | -0.0337 |
| H23 | 0.0898 | -0.0005 | 0.1278 |

Relaxed:
| atom | x (nm) | y (nm) | z (nm) |
| --- | --- | --- | --- |
| C1 | -0.1477 | -0.1692 | 0.2049 |
| S2 | -0.1774 | -0.0017 | 0.1479 |
| O3 | -0.0603 | 0.0794 | 0.1921 |
| C4 | -0.1518 | -0.0391 | -0.0288 |
| C5 | -0.1590 | 0.0911 | -0.1056 |
| O6 | -0.2659 | 0.1270 | -0.1513 |
| C7 | -0.0415 | 0.1809 | -0.1130 |
| C8 | 0.0886 | 0.1511 | -0.1249 |
| C9 | 0.1579 | 0.0192 | -0.1392 |
| C10 | 0.2326 | -0.0228 | -0.0124 |
| O11 | 0.1466 | -0.0705 | 0.0888 |
| H12 | -0.0477 | -0.1991 | 0.1740 |
| H13 | -0.1553 | -0.1669 | 0.3134 |
| H14 | -0.2240 | -0.2348 | 0.1635 |
| H15 | -0.2343 | -0.1031 | -0.0596 |
| H16 | -0.0558 | -0.0896 | -0.0348 |
| H17 | -0.0702 | 0.2852 | -0.1126 |
| H18 | 0.1557 | 0.2365 | -0.1275 |
| H19 | 0.0903 | -0.0606 | -0.1692 |
| H20 | 0.2316 | 0.0296 | -0.2192 |
| H21 | 0.2938 | 0.0604 | 0.0237 |
| H22 | 0.2996 | -0.1052 | -0.0365 |
| H23 | 0.0946 | 0.0024 | 0.1268 |